**Conformers (computed, gas phase, atoms numbered as in the SMILES, hydrogens last, from a machine-learned potential, ±0.004 eV)**

N#CCC(=S)CBr

conformer: shape, energy above the lowest (eV)
- 1: C2-C3-C4-S5 -134°; C3-C4-C6-Br7 62°, 0.000
- 2: C2-C3-C4-S5 -73°; C3-C4-C6-Br7 -59°, 0.112

CS(=O)(=O)[C@H]1C[C@H]1/C=C/Cl

- 1: C1-S2-C5-C6 -140°; C6-C7-C8-C9 -152°, 0.000
- 2: C1-S2-C5-C6 -135°; C6-C7-C8-C9 -5°, 0.092
- 3: C1-S2-C5-C6 94°; C6-C7-C8-C9 -37°, 0.144
- 4: C1-S2-C5-C6 95°; C6-C7-C8-C9 149°, 0.165

CS(=O)(=O)[C@H]1C[C@@H]1/C=C/Cl

- 1: C1-S2-C5-C6 -149°; C6-C7-C8-C9 147°, 0.000
- 2: C1-S2-C5-C6 83°; C6-C7-C8-C9 27°, 0.038
- 3: C1-S2-C5-C6 -148°; C6-C7-C8-C9 24°, 0.043
- 4: C1-S2-C5-C6 80°; C6-C7-C8-C9 -102°, 0.045

CS(=O)(=O)[C@H]1C[C@@H]1/C=C\Cl

- 1: C1-S2-C5-C6 -144°; C6-C7-C8-C9 158°, 0.000
- 2: C1-S2-C5-C6 -153°; C6-C7-C8-C9 -127°, 0.054
- 3: C1-S2-C5-C6 82°; C6-C7-C8-C9 54°, 0.090
- 4: C1-S2-C5-C6 82°; C6-C7-C8-C9 -32°, 0.100
- 5: C1-S2-C5-C6 -150°; C6-C7-C8-C9 -38°, 0.107

NCOC(=O)OCC1CC1

- 1: H11-N1-C2-O3 61°; N1-C2-O3-C4 -179°; C2-O3-C4-O5 0°; O3-C4-O6-C7 -179°; C4-O6-C7-C8 77°, 0.000
- 2: H11-N1-C2-O3 61°; N1-C2-O3-C4 -179°; C2-O3-C4-O5 0°; O3-C4-O6-C7 -179°; C4-O6-C7-C8 180°, 0.012
- 3: H11-N1-C2-O3 61°; N1-C2-O3-C4 179°; C2-O3-C4-O5 0°; O3-C4-O6-C7 180°; C4-O6-C7-C8 180°, 0.045
- 4: H11-N1-C2-O3 61°; N1-C2-O3-C4 179°; C2-O3-C4-O5 -1°; O3-C4-O6-C7 178°; C4-O6-C7-C8 -101°, 0.064

CSc1cc(-c2ccc(C)cc2)n[nH]1

- 1: C1-S2-C3-C4 83°; C4-C5-C6-C7 3°, 0.000
- 2: C1-S2-C3-C4 85°; C4-C5-C6-C7 -178°, 0.001
- 3: C1-S2-C3-C4 -86°; C4-C5-C6-C7 -14°, 0.001
- 4: C1-S2-C3-C4 88°; C4-C5-C6-C7 16°, 0.002